## Electron affinities of radicals, computed (gas phase, 298.15 K, ±1.9 kJ/mol)

radical          anion             electron affinity (kJ/mol)
[C]#CCC=CC=CC#N  [C-]#CCC=CC=CC#N  327
N#C[CH]C(=O)F    N#C[CH-]C(=O)F    321